Geometry and vibrations (calculated, gas phase, Å, at the energy minimum):

CNC(=O)NCF, C3H7FN2O:

14
C3H7FN2O
C 2.024 0.892 -0.090
N 0.736 0.241 -0.242
C 0.025 -0.023 0.896
O 0.447 0.171 2.018
N -1.226 -0.585 0.681
C -1.735 -0.943 -0.574
F -2.077 0.179 -1.350
H 2.643 0.304 0.580
H 1.932 1.895 0.326
H 2.502 0.943 -1.064
H 0.197 0.493 -1.054
H -1.833 -0.553 1.478
H -2.640 -1.528 -0.450
H -0.994 -1.485 -1.155

Frequencies (harmonic, cm-1): 87, 101, 121, 170, 257, 308, 430, 462, 516, 640, 656, 775, 903, 958, 1057, 1155, 1166, 1196, 1224, 1312, 1342, 1437, 1462, 1487, 1495, 1518, 1527, 1573, 1785, 3050, 3095, 3128, 3161, 3164, 3621, 3668
Zero-point energy: 71.5 kcal/mol
Entropy at 298.15 K (vibrations below 60 cm^-1 counted as 60): 365.2 J/(mol K)
Rotational constants (GHz): 4.463, 1.810, 1.383

CNC(=O)NCOC(C)=O, C5H10N2O3:

20
C5H10N2O3
C -2.785 -0.707 2.140
N -1.970 0.096 1.250
C -0.609 -0.019 1.332
O -0.053 -0.886 1.977
N 0.081 0.947 0.616
C 1.475 0.786 0.412
O 1.800 -0.129 -0.660
C 1.457 0.305 -1.882
C 1.831 -0.685 -2.941
O 0.902 1.361 -2.078
H -2.499 -1.749 2.040
H -3.826 -0.594 1.852
H -2.664 -0.419 3.185
H -2.333 0.993 0.980
H -0.403 1.424 -0.126
H 1.914 0.335 1.292
H 1.921 1.747 0.177
H 1.246 -1.592 -2.803
H 1.632 -0.261 -3.918
H 2.881 -0.951 -2.845

Frequencies (harmonic, cm-1): 41, 52, 66, 92, 106, 126, 171, 207, 278, 343, 360, 428, 478, 560, 574, 616, 706, 723, 784, 860, 927, 983, 1044, 1075, 1079, 1131, 1156, 1187, 1223, 1261, 1303, 1343, 1408, 1443, 1460, 1480, 1483, 1488, 1494, 1508, 1532, 1572, 1776, 1782, 3044, 3068, 3116, 3124, 3144, 3161, 3182, 3201, 3620, 3641
Zero-point energy: 102.9 kcal/mol
Entropy at 298.15 K (vibrations below 60 cm^-1 counted as 60): 448.7 J/(mol K)
Rotational constants (GHz): 2.803, 0.645, 0.626